Vibrations (computed, gas phase, harmonic)

**OCC[C@@H]1C[C@H](/C=N\c2cc3cnccc3cn2)CCS1, C16H19N3OS**

Harmonic vibrations (cm^-1): 17, 22, 35, 52, 81, 85, 102, 131, 172, 187, 195, 239, 246, 256, 270, 305, 340, 367, 396, 407, 410, 420, 464, 475, 478, 508, 533, 545, 599, 652, 660, 665, 707, 722, 754, 802, 812, 824, 830, 874, 886, 891, 900, 916, 934, 946, 951, 955, 971, 988, 1027, 1031, 1052, 1063, 1080, 1087, 1104, 1117, 1140, 1143, 1156, 1175, 1186, 1225, 1229, 1251, 1269, 1278, 1286, 1297, 1304, 1318, 1323, 1341, 1346, 1352, 1367, 1377, 1397, 1399, 1401, 1421, 1447, 1458, 1470, 1471, 1472, 1478, 1488, 1518, 1526, 1610, 1613, 1670, 1708, 3016, 3017, 3022, 3031, 3038, 3047, 3051, 3060, 3073, 3078, 3084, 3086, 3107, 3152, 3152, 3185, 3199, 3202, 3860
Zero-point energy: 8.983 eV
Entropy at 298.15 K (vibrations below 60 cm^-1 counted as 60): 589.2 J/(mol K)
Rotational constants (GHz): 0.480, 0.140, 0.122

**COc1ccc(C[C@@H](CN)CCl)cc1, C11H16ClNO**

Harmonic vibrations (cm^-1): 27, 42, 50, 75, 98, 135, 172, 201, 229, 256, 261, 269, 320, 359, 363, 423, 459, 497, 515, 538, 570, 647, 706, 730, 766, 821, 833, 843, 847, 864, 891, 923, 950, 979, 1027, 1032, 1056, 1084, 1093, 1126, 1149, 1173, 1183, 1183, 1196, 1213, 1237, 1246, 1275, 1289, 1320, 1335, 1350, 1353, 1376, 1389, 1430, 1455, 1480, 1492, 1493, 1506, 1509, 1518, 1556, 1629, 1665, 1668, 3003, 3020, 3021, 3036, 3078, 3086, 3088, 3102, 3158, 3163, 3165, 3176, 3205, 3219, 3504, 3589
Zero-point energy: 6.965 eV
Entropy at 298.15 K (vibrations below 60 cm^-1 counted as 60): 505.9 J/(mol K)
Rotational constants (GHz): 1.352, 0.264, 0.240

**COCCO[C@@H]1CCC[C@@H]([Si](C)(C)C)[C@@]1(C(=O)OCO)C(F)F, C15H28F2O5Si**

Harmonic vibrations (cm^-1): 31, 42, 55, 61, 67, 78, 90, 101, 118, 126, 130, 135, 145, 157, 163, 171, 178, 188, 194, 203, 217, 220, 222, 236, 254, 260, 281, 291, 309, 323, 330, 347, 364, 398, 421, 470, 522, 536, 544, 552, 588, 610, 617, 634, 684, 688, 697, 699, 741, 773, 776, 796, 839, 847, 858, 861, 868, 875, 889, 900, 939, 956, 983, 995, 1028, 1056, 1062, 1072, 1079, 1095, 1105, 1122, 1125, 1129, 1144, 1156, 1176, 1182, 1189, 1192, 1239, 1247, 1258, 1279, 1286, 1288, 1289, 1297, 1309, 1322, 1336, 1353, 1363, 1374, 1386, 1395, 1396, 1400, 1414, 1425, 1427, 1440, 1457, 1461, 1463, 1464, 1472, 1475, 1480, 1482, 1486, 1491, 1494, 1502, 1506, 1508, 1519, 1529, 1758, 2977, 2997, 3017, 3020, 3025, 3027, 3028, 3030, 3032, 3042, 3044, 3058, 3072, 3074, 3076, 3092, 3100, 3104, 3104, 3109, 3110, 3113, 3114, 3119, 3133, 3142, 3179, 3792
Zero-point energy: 11.676 eV
Entropy at 298.15 K (vibrations below 60 cm^-1 counted as 60): 731.0 J/(mol K)
Rotational constants (GHz): 0.332, 0.204, 0.171